Bond lengths and angles of C=CC(C=C)C[C@H](C=C)c1ccco1, computed (isolated molecules, atoms numbered as in the SMILES, hydrogens last)

bond: length (Å)
- C1=C2: 1.332
- C2-C3: 1.505
- C3-C4: 1.507
- C4=C5: 1.333
- C3-C6: 1.527
- C6-C7: 1.538
- C7-C8: 1.500
- C8=C9: 1.331
- C7-C10: 1.494
- C10:C11: 1.358
- C11:C12: 1.434
- C12:C13: 1.353
- C13:O14: 1.362
- O14:C10: 1.365
- C1-H15: 1.081
- C1-H16: 1.083
- C2-H17: 1.086
- C3-H18: 1.095
- C4-H19: 1.085
- C5-H20: 1.081
- C5-H21: 1.080
- C6-H22: 1.093
- C6-H23: 1.091
- C7-H24: 1.094
- C8-H25: 1.086
- C9-H26: 1.082
- C9-H27: 1.081
- C11-H28: 1.075
- C12-H29: 1.075
- C13-H30: 1.074

angle: value (degrees)
- C1-C2-C3: 124.6
- C2-C3-C4: 108.8
- C2-C3-C6: 111.0
- C4-C3-C6: 113.1
- C3-C4-C5: 126.5
- C3-C6-C7: 112.9
- C6-C7-C8: 111.0
- C6-C7-C10: 110.4
- C8-C7-C10: 109.9
- C7-C8-C9: 124.4
- C7-C10-C11: 133.6
- C7-C10-O14: 116.5
- C11-C10-O14: 109.9
- C10-C11-C12: 106.5